Enthalpies of homolysis, calculated (isolated molecules, 298.15 K, from a machine-learned potential, ±1.9 kJ/mol)

C#CC(CS)CCC=C:

bond: radicals formed; enthalpy of homolysis (kJ/mol)
- C-C: [C]#C + C=CCC[CH]CS; 515.3
- C-C: C#C[CH]CCC=C + [CH2]S; 304.5
- C-S: C#CC([CH2])CCC=C + sulfanyl radical, [SH]; 317.5
- C-C: C#C[CH]CS + [CH2]CC=C; 328.2
- C-C: C#CC([CH2])CS + allyl radical, [CH2]C=C; 318.8
- C-C: C#CC(C[CH2])CS + vinyl radical, [CH]=C; 422.0
- C-H: [C]#CC(CS)CCC=C + hydrogen atom, [H]; 556.9
- C-H: C#C[C](CS)CCC=C + hydrogen atom, [H]; 363.1
- C-H: C#CC([CH]S)CCC=C + hydrogen atom, [H]; 397.3
- S-H: C#CC(C[S])CCC=C + hydrogen atom, [H]; 366.2
- C-H: C#CC([CH]CC=C)CS + hydrogen atom, [H]; 420.6
- C-H: C#CC(CS)C[CH]C=C + hydrogen atom, [H]; 357.3
- C-H: C#CC(CS)CC[C]=C + hydrogen atom, [H]; 450.3
- C-H: [CH]=CCCC(C#C)CS + hydrogen atom, [H]; 466.1

C#Cc1ccon1:

- C-C: [C]#C + [c]1ccon1; 593.0
- C-H: [C]#Cc1ccon1 + hydrogen atom, [H]; 561.5
- C-H: C#Cc1[c]con1 + hydrogen atom, [H]; 511.8
- C-H: C#Cc1c[c]on1 + hydrogen atom, [H]; 497.4

COCC1C=C(Br)C1:

- C-O: methyl radical, [CH3] + [O]CC1C=C(Br)C1; 352.4
- C-O: methoxy radical, C[O] + [CH2]C1C=C(Br)C1; 357.8
- C-C: [CH2]OC + BrC1=C[CH]C1; 329.8
- C-Br: COCC1C=[C]C1 + bromine atom, [Br]; 350.7
- C-H: [CH2]OCC1C=C(Br)C1 + hydrogen atom, [H]; 403.4
- C-H: CO[CH]C1C=C(Br)C1 + hydrogen atom, [H]; 396.3
- C-H: COC[C]1C=C(Br)C1 + hydrogen atom, [H]; 382.0
- C-H: COCC1[C]=C(Br)C1 + hydrogen atom, [H]; 477.6
- C-H: COCC1[CH]C(Br)=C1 + hydrogen atom, [H]; 387.5

CC(Cl)CCCl:

- C-C: methyl radical, [CH3] + Cl[CH]CCCl; 374.8
- C-Cl: C[CH]CCCl + chlorine atom, [Cl]; 360.2
- C-C: C[CH]Cl + [CH2]CCl; 369.6
- C-C: [CH2]C(C)Cl + [CH2]Cl; 372.4
- C-Cl: [CH2]CC(C)Cl + chlorine atom, [Cl]; 357.5
- C-H: [CH2]C(Cl)CCCl + hydrogen atom, [H]; 425.8
- C-H: C[C](Cl)CCCl + hydrogen atom, [H]; 406.8
- C-H: CC(Cl)[CH]CCl + hydrogen atom, [H]; 414.4
- C-H: CC(Cl)C[CH]Cl + hydrogen atom, [H]; 410.5